Computed conformers (gas phase, atoms numbered as in the SMILES, hydrogens last, from a machine-learned potential, ±0.1 kcal/mol)

C(=N/c1ccncc1)/c1ccccc1:

conformer: shape | relative energy (kcal/mol)
1: C1-N2-C3-C4 74°; N2-C1-C9-C10 21° | 0.00
2: C1-N2-C3-C4 92°; N2-C1-C9-C10 0° | 0.09

C=Cc1cc(N(C)C)on1:

1: C1-C2-C3-C4 -2°; C4-C5-N6-C7 -153° | 0.00
2: C1-C2-C3-C4 -175°; C4-C5-N6-C7 14° | 1.72

CN(C)CC(=O)c1cccc(CO)c1:

1: C1-N2-C4-C5 -175°; N2-C4-C5-O6 -123°; C4-C5-C7-C8 5°; C10-C11-C12-O13 53°; C11-C12-O13-H28 57° | 0.00
2: C1-N2-C4-C5 -66°; N2-C4-C5-O6 121°; C4-C5-C7-C8 174°; C10-C11-C12-O13 -146°; C11-C12-O13-H28 55° | 0.03
3: C1-N2-C4-C5 62°; N2-C4-C5-O6 -122°; C4-C5-C7-C8 -175°; C10-C11-C12-O13 51°; C11-C12-O13-H28 56° | 0.07
4: C1-N2-C4-C5 -176°; N2-C4-C5-O6 -122°; C4-C5-C7-C8 -179°; C10-C11-C12-O13 -51°; C11-C12-O13-H28 -56° | 0.15
5: C1-N2-C4-C5 -63°; N2-C4-C5-O6 121°; C4-C5-C7-C8 -1°; C10-C11-C12-O13 10°; C11-C12-O13-H28 -178° | 0.78

C=CCC(=O)O/N=C/C(=C)C:

1: C1-C2-C3-C4 -130°; C2-C3-C4-O5 -14°; C3-C4-O6-N7 178°; C4-O6-N7-C8 -179°; N7-C8-C9-C10 180° | 0.00
2: C1-C2-C3-C4 129°; C2-C3-C4-O5 36°; C3-C4-O6-N7 -176°; C4-O6-N7-C8 -176°; N7-C8-C9-C10 180° | 0.05
3: C1-C2-C3-C4 126°; C2-C3-C4-O5 2°; C3-C4-O6-N7 -1°; C4-O6-N7-C8 180°; N7-C8-C9-C10 180° | 0.13
4: C1-C2-C3-C4 122°; C2-C3-C4-O5 65°; C3-C4-O6-N7 180°; C4-O6-N7-C8 -178°; N7-C8-C9-C10 180° | 0.25
5: C1-C2-C3-C4 120°; C2-C3-C4-O5 75°; C3-C4-O6-N7 178°; C4-O6-N7-C8 -177°; N7-C8-C9-C10 -179° | 0.28

CS(=O)(=O)c1ncccc1B(O)O:

1: C1-S2-C5-N6 9°; C9-C10-B11-O12 23°; C10-B11-O12-H20 -178°; C10-B11-O13-H21 -3°; hydrogen bond O13-H···O3 1.80 Å | 0.00
2: C1-S2-C5-N6 0°; C9-C10-B11-O12 -137°; C10-B11-O12-H20 -10°; C10-B11-O13-H21 10°; hydrogen bond O12-H···O3 1.91 Å | 4.52
3: C1-S2-C5-N6 52°; C9-C10-B11-O12 92°; C10-B11-O12-H20 179°; C10-B11-O13-H21 180° | 7.71
4: C1-S2-C5-N6 118°; C9-C10-B11-O12 -35°; C10-B11-O12-H20 -6°; C10-B11-O13-H21 4°; hydrogen bond O13-H···O4 1.80 Å | 7.84

CO[C@@H](OB(OC#N)OC(=O)O)c1nnno1:

1: C1-O2-C3-O4 67°; O2-C3-O4-B5 172°; C3-O4-B5-O6 177°; O4-B5-O6-C7 -5°; O4-B5-O9-C10 162° | 0.00
2: C1-O2-C3-O4 74°; O2-C3-O4-B5 -112°; C3-O4-B5-O6 5°; O4-B5-O6-C7 -179°; O4-B5-O9-C10 24° | 0.26
3: C1-O2-C3-O4 71°; O2-C3-O4-B5 59°; C3-O4-B5-O6 20°; O4-B5-O6-C7 -177°; O4-B5-O9-C10 32° | 0.98
4: C1-O2-C3-O4 -67°; O2-C3-O4-B5 -54°; C3-O4-B5-O6 -24°; O4-B5-O6-C7 -11°; O4-B5-O9-C10 -30° | 1.37
5: C1-O2-C3-O4 167°; O2-C3-O4-B5 -50°; C3-O4-B5-O6 -20°; O4-B5-O6-C7 -6°; O4-B5-O9-C10 -169° | 3.14